A molecule relaxed and distorted: calculated positions (Å); atoms in the order of the SMILES, hydrogens last

C=CCC/C(=N/O)NC(C)=O

Relaxed:
atom x y z
C1 -1.663 0.121 2.328
C2 -2.050 0.668 1.176
C3 -1.187 1.557 0.338
C4 -0.976 1.002 -1.078
C5 -0.409 -0.381 -1.071
N6 -1.181 -1.329 -1.465
O7 -0.521 -2.579 -1.359
N8 0.864 -0.659 -0.589
C9 1.902 0.218 -0.363
C10 3.182 -0.458 0.060
O11 1.819 1.419 -0.507
H12 -0.676 0.311 2.730
H13 -2.319 -0.520 2.899
H14 -3.044 0.451 0.795
H15 -1.654 2.538 0.238
H16 -0.224 1.709 0.821
H17 -1.931 0.928 -1.597
H18 -0.322 1.669 -1.632
H19 -1.201 -3.187 -1.653
H20 1.066 -1.643 -0.522
H21 3.007 -1.395 0.583
H22 3.779 -0.662 -0.829
H23 3.740 0.224 0.695

0.302 eV higher:
atom x y z
C1 -1.668 0.153 2.349
C2 -2.067 0.691 1.195
C3 -1.182 1.563 0.341
C4 -1.003 1.000 -1.084
C5 -0.402 -0.410 -1.084
N6 -1.144 -1.369 -1.492
O7 -0.522 -2.592 -1.348
N8 0.869 -0.664 -0.593
C9 1.926 0.192 -0.337
C10 3.169 -0.456 0.072
O11 1.822 1.424 -0.476
H12 -0.683 0.315 2.739
H13 -2.306 -0.529 2.854
H14 -3.016 0.494 0.769
H15 -1.656 2.532 0.271
H16 -0.207 1.687 0.788
H17 -1.935 0.935 -1.632
H18 -0.312 1.618 -1.638
H19 -1.183 -3.145 -1.661
H20 1.087 -1.652 -0.529
H21 3.029 -1.403 0.552
H22 3.802 -0.658 -0.848
H23 3.733 0.189 0.692